## Conformers of C=CN(O)[C@H]1CCCN(C(F)(F)F)[C@H]1[C@H](CO)[N+](=O)[O-] (computed, isolated molecules, atoms numbered as in the SMILES, hydrogens last, ±0.1 kcal/mol)

conformer	shape	relative energy (kcal/mol)
1	C1-C2-N3-O4 9°; C2-N3-O4-H24 -117°; C2-N3-C5-C6 39°; C8-N9-C10-F11 51°; N9-C14-C15-C16 -53°; N3 on C5 equatorial; C10 on N9 axial; C15 on C14 axial; hydrogen bond O4-H···O20 2.05 Å	0.00
2	C1-C2-N3-O4 136°; C2-N3-O4-H24 -119°; C2-N3-C5-C6 47°; C8-N9-C10-F11 172°; N9-C14-C15-C16 -52°; N3 on C5 equatorial; C10 on N9 axial; C15 on C14 axial; hydrogen bond O4-H···O19 2.07 Å; hydrogen bond O17-H···N9 2.18 Å	1.08
3	C1-C2-N3-O4 10°; C2-N3-O4-H24 -119°; C2-N3-C5-C6 48°; C8-N9-C10-F11 50°; N9-C14-C15-C16 -56°; hydrogen bond O4-H···O20 2.08 Å	2.08
4	C1-C2-N3-O4 -14°; C2-N3-O4-H24 115°; C2-N3-C5-C6 134°; C8-N9-C10-F11 175°; N9-C14-C15-C16 -52°; N3 on C5 equatorial; C10 on N9 axial; C15 on C14 axial; hydrogen bond O4-H···O19 2.08 Å; hydrogen bond O17-H···O20 2.12 Å	2.15
5	C1-C2-N3-O4 -16°; C2-N3-O4-H24 127°; C2-N3-C5-C6 134°; C8-N9-C10-F11 168°; N9-C14-C15-C16 -140°; N3 on C5 equatorial; C10 on N9 axial; C15 on C14 axial; hydrogen bond O4-H···O19 2.08 Å	5.23